Computed reaction enthalpies from bond strengths (isolated molecules, 298.15 K, bond dissociation enthalpies in kcal/mol, ±0.6 kcal/mol):

Nc1ccc(CN(C=O)CCl)cc1 + hydrogen bromide, Br → NBr + O=CN(CCl)Cc1ccccc1; broken N-C in Nc1ccc(CN(C=O)CCl)cc1 104.7, Br-H in hydrogen bromide, Br 87.2; formed N-Br in NBr 52.1, C-H in O=CN(CCl)Cc1ccccc1 113.0; ΔH 191.9 - 165.1 = 26.8 kcal/mol